Bond strengths, calculated (isolated molecules, 298.15 K, some bonds left out, ±1.9 kJ/mol)

CC(=O)ON=CP(C)C:

bond	radicals formed	bond dissociation enthalpy (kJ/mol)
C-C	[CH3] + CP(C)C=NO[C]=O	381
C-O	C[C]=O + CP(C)C=N[O]	295
N-O	CC([O])=O + CP(C)C=[N]	198
C-P	[CH]=NOC(C)=O + C[P]C	331
C-P	C[P]C=NOC(C)=O + [CH3]	301
C-H	[CH2]C(=O)ON=CP(C)C + [H]	412
C-H	CC(=O)ON=[C]P(C)C + [H]	413
C-H	[CH2]P(C)C=NOC(C)=O + [H]	410

CC(=O)ON=CS:

bond	radicals formed	bond dissociation enthalpy (kJ/mol)
C-C	[CH3] + O=[C]ON=CS	390
C-O	C[C]=O + [O]N=CS	315
N-O	CC([O])=O + [N]=CS	215
C-S	[CH]=NOC(C)=O + [SH]	352
C-H	[CH2]C(=O)ON=CS + [H]	413
C-H	CC(=O)ON=[C]S + [H]	439
S-H	CC(=O)ON=C[S] + [H]	366

CC=NOC(=O)CCl:

bond	radicals formed	bond dissociation enthalpy (kJ/mol)
C-C	[CH3] + [CH]=NOC(=O)CCl	414
N-O	CC=[N] + [O]C(=O)CCl	216
C-O	CC=N[O] + O=[C]CCl	301
C-C	CC=NO[C]=O + [CH2]Cl	356
C-Cl	[CH2]C(=O)ON=CC + [Cl]	320
C-H	[CH2]C=NOC(=O)CCl + [H]	374
C-H	CC=NOC(=O)[CH]Cl + [H]	385

CC=NOC(=O)CO:

bond	radicals formed	bond dissociation enthalpy (kJ/mol)
C-C	[CH3] + [CH]=NOC(=O)CO	416
N-O	CC=[N] + [O]C(=O)CO	229
C-O	CC=N[O] + O=[C]CO	316
C-C	CC=NO[C]=O + [CH2]O	372
C-O	[CH2]C(=O)ON=CC + [OH]	383
C-H	[CH2]C=NOC(=O)CO + [H]	375
C-H	CC=NOC(=O)[CH]O + [H]	354
O-H	CC=NOC(=O)C[O] + [H]	462

CCC(=O)ON=CF:

bond	radicals formed	bond dissociation enthalpy (kJ/mol)
C-C	[CH3] + [CH2]C(=O)ON=CF	363
C-C	[CH2]C + O=[C]ON=CF	389
C-O	CC[C]=O + [O]N=CF	321
N-O	CCC([O])=O + [N]=CF	224
C-F	[CH]=NOC(=O)CC + [F]	498
C-H	[CH2]CC(=O)ON=CF + [H]	427
C-H	C[CH]C(=O)ON=CF + [H]	391
C-H	CCC(=O)ON=[C]F + [H]	463

CCC=NOC(C)=O:

bond	radicals formed	bond dissociation enthalpy (kJ/mol)
C-C	[CH3] + [CH2]C=NOC(C)=O	320
C-C	[CH2]C + [CH]=NOC(C)=O	406
N-O	CCC=[N] + CC([O])=O	211
C-O	CCC=N[O] + C[C]=O	307
C-C	CCC=NO[C]=O + [CH3]	385
C-H	[CH2]CC=NOC(C)=O + [H]	427
C-H	C[CH]C=NOC(C)=O + [H]	357
C-H	CC[C]=NOC(C)=O + [H]	432
C-H	[CH2]C(=O)ON=CCC + [H]	413

COC=NOC(C)=O:

bond	radicals formed	bond dissociation enthalpy (kJ/mol)
C-O	[CH3] + CC(=O)ON=C[O]	280
C-O	C[O] + [CH]=NOC(C)=O	418
N-O	COC=[N] + CC([O])=O	220
C-O	COC=N[O] + C[C]=O	333
C-C	COC=NO[C]=O + [CH3]	385
C-H	[CH2]OC=NOC(C)=O + [H]	419
C-H	CO[C]=NOC(C)=O + [H]	452
C-H	[CH2]C(=O)ON=COC + [H]	412

COCC(=O)ON=CO:

bond	radicals formed	bond dissociation enthalpy (kJ/mol)
C-O	[CH3] + [O]CC(=O)ON=CO	358
C-O	C[O] + [CH2]C(=O)ON=CO	332
C-C	[CH2]OC + O=[C]ON=CO	363
C-O	COC[C]=O + [O]N=CO	338
N-O	COCC([O])=O + [N]=CO	239
C-O	[CH]=NOC(=O)COC + [OH]	468
C-H	[CH2]OCC(=O)ON=CO + [H]	409
C-H	CO[CH]C(=O)ON=CO + [H]	367
C-H	COCC(=O)ON=[C]O + [H]	473
O-H	COCC(=O)ON=C[O] + [H]	386